# Conformers (calculated, isolated molecules, atoms numbered as in the SMILES, hydrogens last, machine-learned potential, ±0.1 kcal/mol)

## CCO[C@@H]1CCC[C@H](OCn2nc(O)nc2N(C)C)[C@H]1NO

conformer: shape, energy above the lowest (kcal/mol)
1: C1-C2-O3-C4 -178°; C2-O3-C4-C5 -79°; C7-C8-O9-C10 137°; C8-O9-C10-N11 159°; O9-C10-N11-N12 -74°; O3 on C4 equatorial; O9 on C8 equatorial; N21 on C20 equatorial; hydrogen bond N21-H···O3 2.23 Å; hydrogen bond O22-H···N12 1.96 Å, 0.00
2: C1-C2-O3-C4 -180°; C2-O3-C4-C5 -157°; C7-C8-O9-C10 155°; C8-O9-C10-N11 -55°; O9-C10-N11-N12 107°; hydrogen bond O22-H···N12 1.93 Å, 2.94
3: C1-C2-O3-C4 -62°; C2-O3-C4-C5 -62°; C7-C8-O9-C10 101°; C8-O9-C10-N11 69°; O9-C10-N11-N12 62°, 3.54
4: C1-C2-O3-C4 84°; C2-O3-C4-C5 -155°; C7-C8-O9-C10 106°; C8-O9-C10-N11 -64°; O9-C10-N11-N12 93°, 4.02
5: C1-C2-O3-C4 -175°; C2-O3-C4-C5 -75°; C7-C8-O9-C10 169°; C8-O9-C10-N11 -143°; O9-C10-N11-N12 88°; O3 on C4 axial; O9 on C8 axial; N21 on C20 axial, 5.14

## CCO[C@@H]1CCC[C@@H](Oc2ccc(Cl)cc2)CC1

1: C1-C2-O3-C4 -169°; C2-O3-C4-C5 -64°; C7-C8-O9-C10 -164°; C8-O9-C10-C11 -172°, 0.00
2: C1-C2-O3-C4 -179°; C2-O3-C4-C5 -81°; C7-C8-O9-C10 -159°; C8-O9-C10-C11 -2°, 0.01
3: C1-C2-O3-C4 180°; C2-O3-C4-C5 -153°; C7-C8-O9-C10 -75°; C8-O9-C10-C11 0°, 0.63
4: C1-C2-O3-C4 -171°; C2-O3-C4-C5 -71°; C7-C8-O9-C10 -162°; C8-O9-C10-C11 -172°, 0.69
5: C1-C2-O3-C4 -84°; C2-O3-C4-C5 -86°; C7-C8-O9-C10 -159°; C8-O9-C10-C11 179°, 0.94

## CCO[C@@H]1CCC[C@@H](S(C)(=O)=O)O[C@H]1F

1: C1-C2-O3-C4 -178°; C2-O3-C4-C5 -72°; C7-C8-S9-C10 70°, 0.00
2: C1-C2-O3-C4 -177°; C2-O3-C4-C5 -151°; C7-C8-S9-C10 70°, 0.31
3: C1-C2-O3-C4 81°; C2-O3-C4-C5 -156°; C7-C8-S9-C10 174°, 1.24
4: C1-C2-O3-C4 -126°; C2-O3-C4-C5 -162°; C7-C8-S9-C10 175°, 1.37
5: C1-C2-O3-C4 -82°; C2-O3-C4-C5 -91°; C7-C8-S9-C10 175°, 1.39

## CCO[C@@H]1CCC[C@H](S(C)(=O)=O)O[C@@H]1F

1: C1-C2-O3-C4 -177°; C2-O3-C4-C5 -151°; C7-C8-S9-C10 -66°, 0.00
2: C1-C2-O3-C4 -180°; C2-O3-C4-C5 -153°; C7-C8-S9-C10 -173°, 0.01
3: C1-C2-O3-C4 -179°; C2-O3-C4-C5 -82°; C7-C8-S9-C10 -174°, 0.01
4: C1-C2-O3-C4 179°; C2-O3-C4-C5 -89°; C7-C8-S9-C10 -169°, 1.47
5: C1-C2-O3-C4 167°; C2-O3-C4-C5 -171°; C7-C8-S9-C10 -72°, 2.05

## CCO[C@@H]1CCC[C@H](S(C)(=O)=O)O[C@H]1F

1: C1-C2-O3-C4 171°; C2-O3-C4-C5 -162°; C7-C8-S9-C10 -173°, 0.00
2: C1-C2-O3-C4 -82°; C2-O3-C4-C5 -89°; C7-C8-S9-C10 -173°, 0.62
3: C1-C2-O3-C4 178°; C2-O3-C4-C5 -144°; C7-C8-S9-C10 -178°, 1.00
4: C1-C2-O3-C4 73°; C2-O3-C4-C5 -156°; C7-C8-S9-C10 -173°, 1.24
5: C1-C2-O3-C4 172°; C2-O3-C4-C5 -163°; C7-C8-S9-C10 -70°, 1.85

## CCO[C@@H]1CCC[C@@H](S)[C@@H](C)C1

1: C1-C2-O3-C4 172°; C2-O3-C4-C5 -168°; C7-C8-S9-H26 62°, 0.00
2: C1-C2-O3-C4 178°; C2-O3-C4-C5 -83°; C7-C8-S9-H26 -70°, 0.02
3: C1-C2-O3-C4 177°; C2-O3-C4-C5 -83°; C7-C8-S9-H26 53°, 0.82
4: C1-C2-O3-C4 -83°; C2-O3-C4-C5 -87°; C7-C8-S9-H26 -163°, 0.93